Molecules heated until they break, 1.5 ps at each temperature, computed

| SMILES | first breaks at (K) | bonds broken | pieces |
| --- | --- | --- | --- |
| N#C[PH]1=N[PH](C23CC(C4CC4)(C2)C3)=N[PH](PNS)=N1 | 4000 | 3 C–C, 4 C–H, C–P, N–P, P–H and P–P | C9H11N4P3, H2NS, HP and 3 H |
| O=C(NOOC12CC3CC(CC(C3)C1)C2)C12CC(N=NC#CC3CC3)(C1)C2 | 1800 | C–C and O–O | C11H12N3O2 and C10H15O |
| O=CNNNC(=O)C(=O)C12C3C4C5C3C1C5(C(=O)C(=O)NNNC=O)C42 | 2500 | 6 C–C and N–N | C11H10N3O3, CH3N2O, CHNO and CO (carbon monoxide) |
| [N-]=[N+]=NNNc1cccc(N=[N+]=[N-])c1 | 1800 | N–N | C6H6N5 and N3 |

* * *

| SMILES | first breaks at (K) | bonds broken | pieces |
| --- | --- | --- | --- |
| BOC1CC12CC2P | 4000 | 3 C–C | C3H5BO and C2H5P |
| O=C(NC(=O)c1ccc(C(=O)NC(=O)OF)c(C(=O)NC(=O)OF)c1)OF | 3200 | C–N and F–O | C11H6F2N3O7, CO2 and F |
| O=[N+]([O-])NNc1ccc2c(c1)C1(NN[N+](=O)[O-])c3ccc(NN[N+](=O)[O-])cc3C2(NN[N+](=O)[O-])c2cc(NN[N+](=O)[O-])ccc21 | 1800 | N–N | C20H19N14O8 and NO2 |
| CC(C)(C1C(SP)C(C(=O)F)C1C(=O)O)[N+](=O)[O-] | 3200 | 2 C–C and C–N | C8H13O2PS, CFO and NO2 |
| C1CC1SSNNC[SiH](CNNSSC1CC1)[Si](CNNSSC1CC1)(CNNSSC1CC1)CNNSSC1CC1 | 2500 | C–C, N–S and S–S | C14H36N10S7Si2, C3H5S2 and C3H5S |
| NC(=O)S[SiH2]NSSC(F)(F)F | 3200 | C=O, N–H and S–Si | CH4F3NOS2Si and CHNS |
| CONC(=O)C1CCC1C(=O)NOC | 3200 | 2 C–C, C–H and N–O | C4H7NO2, C3H4NO, CH2O and H |
| C=CC1CC12CC2C(=O)NP | 4000 | C=O, 3 C–C, N–H and N–P | C5H6, C3H3N and PH3O |

* * *

| SMILES | first breaks at (K) | bonds broken | pieces |
| --- | --- | --- | --- |
| CC(C)(Br)OOC12CC(OOC(C)(C)Br)(C1)C2 | 2500 | 2 Br–C, 2 C–C and 2 O–O | C5H6O2, 2 C3H6O and 2 Br |
| ClN=NCOOC12CC(C34CC(C5CC5)(C3)C4)(C1)C2 | 2500 | Cl–N, 3 C–C, C–N and O–O | C11H15, C2H2O, CH2O, N2 and Cl |
| CC1CCCC(C)C1 | 4000 | 2 C–C | C6H12 and C2H4 |
| c1ccc(-c2ccccc2-c2ccccc2)cc1 | 4000 | C~C, C–C and C–H | C12H9 and C6H5 |